# Tautomeric equilibria, calculated (isolated molecules, 298.15 K, machine-learned potential, ±1.4 kJ/mol)

| tautomer A | tautomer B | ΔH (A to B) (kJ/mol) | ΔG (A to B) (kJ/mol) | B at equilibrium (%) |
| --- | --- | --- | --- | --- |
| Nc1cc(O)on1 | N=c1cc(O)o[nH]1 | 75.6 | 76.0 | <1 |
| Nc1cc(O)on1 | Nc1cc(=O)o[nH]1 | -7.5 | -6.7 | 94 |
| Nc1cc(O)on1 | NC1=NOC(=O)C1 | -29.8 | -30.1 | >99 |
| Nc1cc(O)on1 | N=C1CC(=O)ON1 | 16.3 | 16.3 | <1 |
| Nc1cc(S)on1 | Nc1cc(=S)o[nH]1 | 33.8 | 38.9 | <1 |
| Nc1cc(S)on1 | NC1=NOC(=S)C1 | 16.5 | 20.5 | <1 |
| Nc1cc(S)on1 | N=C1CC(=S)ON1 | 65.5 | 69.9 | <1 |
| Nc1ccno1 | N=c1cc[nH]o1 | 72.3 | 73.3 | <1 |
| Nc1ccno1 | N=C1CC=NO1 | 39.7 | 39.6 | <1 |
| Nc1ccon1 | N=c1cco[nH]1 | 82.9 | 83.3 | <1 |